Bond dissociation enthalpies, calculated (gas phase, 298.15 K, ±1.8 kJ/mol):

**CSCC(=O)CC1CC1**

bond: radicals formed | bond dissociation enthalpy (kJ/mol)
C-S: C[S] + [CH2]C(=O)CC1CC1 | 286.0
C-S: [CH3] (methyl radical) + O=C(C[S])CC1CC1 | 315.8
C-C: [CH2]SC + O=[C]CC1CC1 | 321.4
C-C: CSC[C]=O + [CH2]C1CC1 | 343.2
C-H: CS[CH]C(=O)CC1CC1 + [H] (hydrogen atom) | 358.6
C-H: CSCC(=O)[CH]C1CC1 + [H] (hydrogen atom) | 367.8
C-C: [CH2]C(=O)CSC + [CH]1CC1 | 388.4
C-H: [CH2]SCC(=O)CC1CC1 + [H] (hydrogen atom) | 396.0
C-H: CSCC(=O)C[C]1CC1 + [H] (hydrogen atom) | 446.4
C-H: CSCC(=O)CC1[CH]C1 + [H] (hydrogen atom) | 454.8

**CSCC(=O)CF**

C-S: C[S] + [CH2]C(=O)CF | 278.2
C-S: [CH3] (methyl radical) + O=C(CF)C[S] | 315.3
C-C: [CH2]SC + O=[C]CF | 325.4
C-H: CS[CH]C(=O)CF + [H] (hydrogen atom) | 346.7
C-C: CSC[C]=O + [CH2]F | 350.2
C-H: CSCC(=O)[CH]F + [H] (hydrogen atom) | 380.5
C-H: [CH2]SCC(=O)CF + [H] (hydrogen atom) | 396.2
C-F: [CH2]C(=O)CSC + [F] (fluorine atom) | 434.1

**CSCC(=O)CN**

C-S: C[S] + [CH2]C(=O)CN | 283.7
C-S: [CH3] (methyl radical) + NCC(=O)C[S] | 315.8
C-C: [CH2]SC + NC[C]=O | 319.0
C-H: CSCC(=O)[CH]N + [H] (hydrogen atom) | 319.2
C-C: CSC[C]=O + [CH2]N | 326.6
C-N: [CH2]C(=O)CSC + [NH2] (amino radical) | 336.4
C-H: CS[CH]C(=O)CN + [H] (hydrogen atom) | 356.5
C-H: [CH2]SCC(=O)CN + [H] (hydrogen atom) | 399.2
N-H: CSCC(=O)C[NH] + [H] (hydrogen atom) | 420.5

**CSCC(=O)CS**

C-S: C[S] + [CH2]C(=O)CS | 284.8
C-S: [CH2]C(=O)CSC + [SH] (sulfanyl radical) | 286.9
C-S: [CH3] (methyl radical) + O=C(C[S])CS | 315.1
C-C: [CH2]SC + O=[C]CS | 323.9
C-C: CSC[C]=O + [CH2]S | 327.4
C-H: CSCC(=O)[CH]S + [H] (hydrogen atom) | 342.6
C-H: CS[CH]C(=O)CS + [H] (hydrogen atom) | 354.7
S-H: CSCC(=O)C[S] + [H] (hydrogen atom) | 360.1
C-H: [CH2]SCC(=O)CS + [H] (hydrogen atom) | 396.2

**CSCC(C)=O**

C-S: C[S] + [CH2]C(C)=O | 283.3
C-S: [CH3] (methyl radical) + CC(=O)C[S] | 315.0
C-C: [CH2]SC + C[C]=O (acetyl radical) | 318.9
C-H: CS[CH]C(C)=O + [H] (hydrogen atom) | 355.3
C-C: CSC[C]=O + [CH3] (methyl radical) | 356.8
C-H: [CH2]SCC(C)=O + [H] (hydrogen atom) | 395.6
C-H: [CH2]C(=O)CSC + [H] (hydrogen atom) | 401.9

**N#CCC(=O)CBr**

C-Br: [CH2]C(=O)CC#N + [Br] (bromine atom) | 256.3
C-C: [CH2]C#N + O=[C]CBr | 307.9
C-C: N#CC[C]=O + [CH2]Br | 347.6
C-H: N#C[CH]C(=O)CBr + [H] (hydrogen atom) | 376.1
C-H: N#CCC(=O)[CH]Br + [H] (hydrogen atom) | 383.3
C-C: [C]#N + [CH2]C(=O)CBr | 466.9

**N#CCC(=O)CCO**

C-C: [CH2]C#N + O=[C]CCO | 315.8
C-C: [CH2]C(=O)CC#N + [CH2]O | 343.9
C-C: N#CC[C]=O + [CH2]CO | 370.1
C-H: N#C[CH]C(=O)CCO + [H] (hydrogen atom) | 373.5
C-H: N#CCC(=O)[CH]CO + [H] (hydrogen atom) | 389.8
C-H: N#CCC(=O)C[CH]O + [H] (hydrogen atom) | 399.2
C-O: [CH2]CC(=O)CC#N + [OH] (hydroxyl radical) | 400.3
O-H: N#CCC(=O)CC[O] + [H] (hydrogen atom) | 449.2
C-C: [C]#N + [CH2]C(=O)CCO | 468.9

**N#CCC(=O)CF**

C-C: [CH2]C#N + O=[C]CF | 313.1
C-C: N#CC[C]=O + [CH2]F | 352.7
C-H: N#C[CH]C(=O)CF + [H] (hydrogen atom) | 374.9
C-H: N#CCC(=O)[CH]F + [H] (hydrogen atom) | 380.9
C-F: [CH2]C(=O)CC#N + [F] (fluorine atom) | 427.6
C-C: [C]#N + [CH2]C(=O)CF | 461.1